Calculated bonds broken and formed (isolated molecules, 298.15 K, bond dissociation enthalpies in kcal/mol, ±0.6 kcal/mol)

CC(=O)c1cscc1C(C)C + hydrogen chloride (Cl) -> CC(=O)c1cscc1Cl + propane (CCC)
Broken: C-C in CC(=O)c1cscc1C(C)C 103.4, Cl-H in hydrogen chloride (Cl) 103.0
Formed: C-Cl in CC(=O)c1cscc1Cl 95.3, C-H in propane (CCC) 98.4
ΔH = 206.4 - 193.7 = 12.7 kcal/mol

FC(F)(F)c1nc2ccc(S)cc2[nH]1 + methane (C) -> CC(F)(F)F + Sc1ccc2nc[nH]c2c1
Broken: C-C in FC(F)(F)c1nc2ccc(S)cc2[nH]1 110.4, C-H in methane (C) 104.7
Formed: C-C in CC(F)(F)F 102.9, C-H in Sc1ccc2nc[nH]c2c1 115.9
ΔH = 215.1 - 218.8 = -3.7 kcal/mol

Cc1ccc(CN(C)C=O)cc1 + hydrogen bromide (Br) -> O=CBr + CNCc1ccc(C)cc1
Broken: C-N in Cc1ccc(CN(C)C=O)cc1 95.0, Br-H in hydrogen bromide (Br) 87.2
Formed: C-Br in O=CBr 67.7, N-H in CNCc1ccc(C)cc1 94.6
ΔH = 182.2 - 162.3 = 19.9 kcal/mol

CC(=O)Nc1cc(CN)ncn1 + chlorine (ClCl) -> CC(=O)Nc1ncnc(CN)c1Cl + hydrogen chloride (Cl)
Broken: C-H in CC(=O)Nc1cc(CN)ncn1 114.7, Cl-Cl in chlorine (ClCl) 57.8
Formed: C-Cl in CC(=O)Nc1ncnc(CN)c1Cl 92.7, H-Cl in hydrogen chloride (Cl) 103.0
ΔH = 172.5 - 195.7 = -23.2 kcal/mol

CCOC(=O)CBr + hydrogen fluoride (F) -> CCOC(=O)CF + hydrogen bromide (Br)
Broken: C-Br in CCOC(=O)CBr 63.0, F-H in hydrogen fluoride (F) 136.3
Formed: C-F in CCOC(=O)CF 104.3, Br-H in hydrogen bromide (Br) 87.2
ΔH = 199.3 - 191.5 = 7.8 kcal/mol